Calculated reaction energies (gas phase, 298.15 K, ±3 kJ/mol):

| reaction | type | ΔH (kJ/mol) | Gibbs energy of reaction (kJ/mol) |
| --- | --- | --- | --- |
| C=Cc1nc(Cl)c[nH]1 + ClCl = C=Cc1nc(Cl)c(Cl)[nH]1 + Cl | chlorination of the aromatic ring | -106.2 | -104.6 |
| Cc1ccc(C(O)C(O)CS(C)(=O)=O)cc1 + ClCl = Cc1ccc(C(O)C(O)CS(C)(=O)=O)cc1Cl + Cl | chlorination of the aromatic ring | -126.0 | -120.5 |
| CC1NCCC2CCC21 + ClCl = CC1NCCC2C(Cl)CC12 + Cl | chlorination of a saturated carbon | -133.8 | -132.5 |
| C=CC(OC(=O)CC(=O)O)S(C)(=O)=O + CO = C=CC(OC(=O)CC(=O)OC)S(C)(=O)=O + O | esterification with methanol | -23.4 | -17.0 |
| c1ccc(C2OC2C2CC2)cc1 + O = OC(c1ccccc1)C(O)C1CC1 | opening of the epoxide with water | -82.0 | -35.9 |
| N#CC1CC(=O)N(C(F)(F)F)C1 + ClCl = N#CC1CN(C(F)(F)F)C(=O)C1Cl + Cl | chlorination of a saturated carbon | -100.0 | -97.0 |
| CS(=O)(=O)CC(=O)OO[N+](=O)[O-] + C = CC(=O)OO[N+](=O)[O-] + CS(C)(=O)=O | exchange of groups with methane | -12.7 | -23.7 |